# Bond strengths of C#CCC=C=C[SiH3] (computed, gas phase, 298.15 K, from a machine-learned potential, ±1.8 kJ/mol)

bond	radicals formed	bond dissociation enthalpy (kJ/mol)
C-C	[C]#C + [CH2]C=C=C[SiH3]	464.3
C-C	C#C[CH2] + [CH]=C=C[SiH3]	284.3
C-Si	[CH]=C=CCC#C + [SiH3]	328.8
C-H	[C]#CCC=C=C[SiH3] + hydrogen atom, [H]	557.8
C-H	C#C[CH]C=C=C[SiH3] + hydrogen atom, [H]	330.8
C-H	C#CC[C]=C=C[SiH3] + hydrogen atom, [H]	378.8
C-H	C#CCC=C=[C][SiH3] + hydrogen atom, [H]	348.4
Si-H	C#CCC=C=C[SiH2] + hydrogen atom, [H]	378.8